Proton affinities, calculated (isolated molecules, 298.15 K, from a machine-learned potential, ±0.4 kcal/mol):

NC(=S)NCC(=O)O:

ion formed          atom  proton affinity (kcal/mol)
NC(=[SH+])NCC(=O)O  S     216.3

NC(=S)NCCO:

ion formed      atom  proton affinity (kcal/mol)
NC(=[SH+])NCCO  S     225.0

NC(=S)NCCl:

ion formed      atom  proton affinity (kcal/mol)
NC(=[SH+])NCCl  S     212.7

NC(=S)NCF:

ion formed     atom  proton affinity (kcal/mol)
NC(=[SH+])NCF  S     212.0

NC(=S)NCO:

ion formed     atom  proton affinity (kcal/mol)
NC(=[SH+])NCO  S     213.6

NC(=S)NOc1ccccc1:

ion formed            atom  proton affinity (kcal/mol)
NC(=[SH+])NOc1ccccc1  S     213.5

NC(=S)N[N+](=O)[O-]:

ion formed               atom  proton affinity (kcal/mol)
NC(=[SH+])N[N+](=O)[O-]  S     197.8

NC(=S)N[SiH3]:

ion formed         atom  proton affinity (kcal/mol)
NC(=[SH+])N[SiH3]  S     212.9